## Reaction thermochemistry, computed (gas phase, 298.15 K, machine-learned potential, ±0.8 kcal/mol)

| reaction | heat of reaction (kcal/mol) |
| --- | --- |
| CC(=O)Oc1cc(S)ccc1C#N + chlorine (ClCl) -> CC(=O)Oc1cc(S)cc(Cl)c1C#N + hydrogen chloride (Cl) | -26.8 |
| CC(=O)Oc1cc(S)ccc1C#N + nitric acid (O[N+](=O)[O-]) -> CC(=O)Oc1cc(S)c([N+](=O)[O-])cc1C#N + water (O) | -24.7 |
| CC(=O)Oc1cc(S)ccc1C#N + chlorine (ClCl) -> N#Cc1ccc(S)cc1OC(=O)CCl + hydrogen chloride (Cl) | -22.0 |
| CC(=O)Oc1cc(S)ccc1C#N + nitric acid (O[N+](=O)[O-]) -> CC(=O)Oc1cc(S)cc([N+](=O)[O-])c1C#N + water (O) | -22.8 |